Acidities (calculated, isolated molecules, 298.15 K, from a machine-learned potential, ±2 kJ/mol):

CSC1CC(OC(C)=O)OC1=O:

{"ion_formed": "CS[C-]1CC(OC(C)=O)OC1=O", "atom": "C", "deprotonation_enthalpy_kj_per_mol": 1463}
{"ion_formed": "[CH2-]C(=O)OC1CC(SC)C(=O)O1", "atom": "C", "deprotonation_enthalpy_kj_per_mol": 1498}

CSC1CC(S(C)(=O)=O)C(=O)O1:

{"ion_formed": "CSC1C[C-](S(C)(=O)=O)C(=O)O1", "atom": "C", "deprotonation_enthalpy_kj_per_mol": 1416}
{"ion_formed": "[CH2-]S(=O)(=O)C1CC(SC)OC1=O", "atom": "C", "deprotonation_enthalpy_kj_per_mol": 1485}

CSC1CC([N+](=O)[O-])C(=O)O1:

{"ion_formed": "CSC1C[C-]([N+](=O)[O-])C(=O)O1", "atom": "C", "deprotonation_enthalpy_kj_per_mol": 1381}